# Reaction energies, calculated (isolated molecules, 298.15 K, ±0.4 to 1 kcal/mol)

reaction	ΔH (kcal/mol)	ΔG (kcal/mol)
CSc1ccc2ccc(C(C)C)nc2c1 + ClCl → CSc1cc2nc(C(C)C)ccc2cc1Cl + Cl	-26.2	-25.7
CSc1ccc2ccc(C(C)C)nc2c1 + ClCl → CSc1ccc2ccc(C(C)(C)Cl)nc2c1 + Cl	-31.5	-30.2
CSc1ccc2ccc(C(C)C)nc2c1 + O[N+](=O)[O-] → CSc1cc2nc(C(C)C)ccc2cc1[N+](=O)[O-] + O	-23.6	-22.2
CSc1ccc2ccc(C(C)C)nc2c1 + OO → CC(C)c1ccc2ccc(S(C)=O)cc2n1 + O	-49.5	-48.0
CSc1ccc2ccc(C(C)C)nc2c1 + ClCl → CSc1ccc2ccc(C(C)CCl)nc2c1 + Cl	-27.5	-27.0
CSc1ccc2ccc(C(C)C)nc2c1 + O[N+](=O)[O-] → CSc1ccc2ccc(C(C)C)nc2c1[N+](=O)[O-] + O	-22.8	-21.6
CSc1ccc2ccc(C(C)C)nc2c1 + ClCl → CSc1ccc2cc(Cl)c(C(C)C)nc2c1 + Cl	-28.5	-27.7
CSc1ccc2ccc(C(C)C)nc2c1 + C → CCC + CSc1ccc2ccc(C)nc2c1	4.1	1.6
CN=CCO + ClCl → CN=CC(O)Cl + Cl	-32.7	-32.2
CN=CCO + C → C=NC + CCO	9.7	7.5
CN=CCO + ClCl → OCC=NCCl + Cl	-27.2	-27.1
CN=CCO + C → CC=NC + CO	6.9	4.6
CN=CCO + [H][H] → CNCCO	-19.5	-10.8
CN=CCO → CN=CC=O + [H][H]	20.0	11.1